## Conformers of OCC[SiH2]CC(F)F, calculated (gas phase, atoms numbered as in the SMILES, hydrogens last, ±0.1 kcal/mol)

conformer	shape	relative energy (kcal/mol)
1	H9-O1-C2-C3 179°; O1-C2-C3-Si4 56°; C2-C3-Si4-C5 -70°; C3-Si4-C5-C6 -37°; Si4-C5-C6-F7 -53°	0.00
2	H9-O1-C2-C3 179°; O1-C2-C3-Si4 -51°; C2-C3-Si4-C5 82°; C3-Si4-C5-C6 78°; Si4-C5-C6-F7 -58°	0.80
3	H9-O1-C2-C3 180°; O1-C2-C3-Si4 -54°; C2-C3-Si4-C5 81°; C3-Si4-C5-C6 -168°; Si4-C5-C6-F7 -60°	1.09
4	H9-O1-C2-C3 61°; O1-C2-C3-Si4 178°; C2-C3-Si4-C5 58°; C3-Si4-C5-C6 54°; Si4-C5-C6-F7 53°	1.54
5	H9-O1-C2-C3 176°; O1-C2-C3-Si4 176°; C2-C3-Si4-C5 53°; C3-Si4-C5-C6 64°; Si4-C5-C6-F7 -61°	1.75

18
OCC[SiH2]CC(F)F conformer 1, 0.00 kcal/mol
O -1.107 -1.417 0.572
C -1.024 -0.568 1.717
C 0.103 0.415 1.474
Si -0.078 1.406 -0.110
C 0.178 0.388 -1.673
C 1.246 -0.654 -1.547
F 2.414 -0.087 -1.109
F 1.527 -1.214 -2.758
H -1.801 -2.062 0.719
H -0.834 -1.166 2.612
H -1.967 -0.033 1.857
H 1.061 -0.110 1.467
H 0.142 1.124 2.305
H 0.897 2.514 -0.083
H -1.439 1.985 -0.158
H 0.445 1.053 -2.497
H -0.754 -0.115 -1.927
H 0.990 -1.459 -0.862

18
OCC[SiH2]CC(F)F conformer 2, 0.80 kcal/mol
O 1.921 0.871 -0.505
C 1.373 0.497 -1.768
C -0.075 0.111 -1.536
Si -0.270 -1.138 -0.152
C -0.281 -0.360 1.561
C -1.590 0.268 1.926
F -1.929 1.230 1.015
F -1.514 0.897 3.133
H 2.841 1.108 -0.626
H 1.925 -0.353 -2.179
H 1.449 1.328 -2.473
H -0.486 -0.309 -2.457
H -0.665 0.997 -1.295
H 0.830 -2.124 -0.218
H -1.550 -1.865 -0.321
H 0.499 0.400 1.611
H -0.058 -1.126 2.305
H -2.422 -0.433 1.979

18
OCC[SiH2]CC(F)F conformer 3, 1.09 kcal/mol
O 0.962 1.030 1.646
C 0.028 0.220 2.357
C -0.296 -0.979 1.489
Si -0.883 -0.519 -0.234
C 0.566 -0.106 -1.358
C 0.173 0.537 -2.652
F -0.654 -0.285 -3.364
F 1.265 0.755 -3.440
H 1.175 1.794 2.183
H -0.884 0.789 2.559
H 0.453 -0.094 3.314
H 0.582 -1.626 1.410
H -1.077 -1.568 1.975
H -1.643 -1.650 -0.801
H -1.783 0.653 -0.144
H 1.127 -1.014 -1.588
H 1.226 0.572 -0.818
H -0.338 1.492 -2.536

18
OCC[SiH2]CC(F)F conformer 4, 1.54 kcal/mol
O 1.050 2.401 1.850
C 0.643 1.086 1.499
C 1.281 0.593 0.211
Si 0.809 -1.155 -0.251
C -1.058 -1.374 -0.448
C -1.731 -0.422 -1.394
F -1.106 -0.431 -2.606
F -1.645 0.858 -0.923
H 0.783 2.989 1.141
H -0.447 1.038 1.422
H 0.945 0.462 2.339
H 2.369 0.649 0.304
H 0.995 1.249 -0.616
H 1.209 -2.090 0.823
H 1.484 -1.555 -1.500
H -1.546 -1.282 0.524
H -1.248 -2.389 -0.801
H -2.785 -0.627 -1.571